Tautomeric equilibria, calculated (isolated molecules, 298.15 K, ±1.4 to 3 kJ/mol)

tautomer A: tautomer B; ΔH (A to B) (kJ/mol); ΔG (A to B) (kJ/mol); B at equilibrium (%)
CC(=O)NC1=CCC(=O)C=C1S: CC(=O)Nc1ccc(O)cc1S; -76; -75; >99
CC(=O)NC1=CCC(O)=CC1=S: CC(=O)Nc1ccc(O)cc1S; -53; -55; >99
CC(=O)NC1=CC=C(O)CC1=S: CC(=O)Nc1ccc(O)cc1S; -74; -74; >99
CC(=O)NC1C=CC(O)=CC1=S: CC(=O)Nc1ccc(O)cc1S; -92; -94; >99
C=C(O)OC(CCCO)C1CC1: CC(=O)OC(CCCO)C1CC1; -119; -116; >99
N=C(O)c1cnc(-c2ccccc2)cn1: NC(=O)c1cnc(-c2ccccc2)cn1; -55; -57; >99
C=CC1=CCC(=N[NH+]=[N-])O1: CCc1ccc(N=[N+]=[N-])o1; -184; -182; >99
C=Cc1ccc(N[NH+]=[N-])o1: CCc1ccc(N=[N+]=[N-])o1; -156; -153; >99
CC=C1C=CC(=N[NH+]=[N-])O1: CCc1ccc(N=[N+]=[N-])o1; -156; -153; >99
C=C(O)C=NOC(O)=C[Si](C)(C)C: CC(=O)C=NOC(=O)C[Si](C)(C)C; -122; -125; >99
C=C(O)C=NOC(=O)C[Si](C)(C)C: CC(=O)C=NOC(=O)C[Si](C)(C)C; -28; -32; >99
CC(=O)C=NOC(O)=C[Si](C)(C)C: CC(=O)C=NOC(=O)C[Si](C)(C)C; -87; -88; >99
O=C(O)C=C[OH+][O-]: O=C(O)CC=[O+][O-]; -90; -88; >99
[O-][O+]=CC=C(O)O: O=C(O)CC=[O+][O-]; -66; -65; >99
C=CC=C(O)Nc1cccc(SC)c1: C=CCC(=O)Nc1cccc(SC)c1; -82; -82; >99
C=CCC(O)=Nc1cccc(SC)c1: C=CCC(=O)Nc1cccc(SC)c1; -47; -49; >99
OC=C(CCl)Cc1ccc(C(F)(F)F)cc1: O=CC(CCl)Cc1ccc(C(F)(F)F)cc1; -27; -26; >99